Geometry and vibrations (computed, gas phase, Å, at the energy minimum)

CC(C)C(=O)C(=O)S, C5H8O2S:

Vibrational wavenumbers, cm⁻¹: 46, 68, 174, 210, 210, 248, 282, 322, 387, 416, 448, 482, 542, 705, 766, 793, 898, 939, 970, 985, 1111, 1140, 1173, 1215, 1325, 1385, 1407, 1425, 1495, 1497, 1511, 1520, 1731, 1769, 2682, 3042, 3048, 3072, 3121, 3128, 3132, 3136
Zero-point energy: 3.345 eV
Entropy at 298.15 K (vibrations below 60 cm^-1 counted as 60): 396.9 J/(mol K)
Rotational constants (GHz): 3.190, 1.075, 0.900

16
C5H8O2S
C -1.288 0.603 -0.809
C -0.550 0.025 0.405
C -1.168 -1.284 0.866
C 0.895 -0.166 0.024
O 1.392 -1.230 -0.259
C 1.749 1.131 -0.018
O 1.286 2.185 0.335
S 3.402 0.954 -0.596
H -2.329 0.784 -0.547
H -1.264 -0.106 -1.637
H -0.850 1.544 -1.135
H -0.576 0.770 1.201
H -0.630 -1.699 1.717
H -1.148 -2.022 0.066
H -2.203 -1.118 1.160
H 3.282 -0.371 -0.772

CC(C)C(=O)C(=O)c1ccc(C#N)cc1, C12H11NO2:

Vibrational wavenumbers, cm⁻¹: 22, 36, 51, 76, 110, 155, 172, 208, 208, 224, 265, 274, 305, 352, 396, 403, 406, 452, 545, 549, 577, 622, 653, 702, 736, 782, 796, 851, 860, 877, 928, 939, 981, 988, 1005, 1039, 1097, 1116, 1130, 1158, 1200, 1211, 1220, 1300, 1319, 1327, 1340, 1381, 1410, 1427, 1436, 1492, 1497, 1513, 1516, 1541, 1607, 1655, 1726, 1760, 2282, 3036, 3048, 3057, 3113, 3125, 3127, 3134, 3205, 3210, 3218, 3230
Zero-point energy: 5.499 eV
Entropy at 298.15 K (vibrations below 60 cm^-1 counted as 60): 503.2 J/(mol K)
Rotational constants (GHz): 1.656, 0.276, 0.258

26
C12H11NO2
C 0.920 -2.647 0.653
C 1.825 -2.010 -0.407
C 2.093 -2.950 -1.568
C 1.179 -0.732 -0.876
O 0.785 -0.530 -2.003
C 1.077 0.390 0.167
O 2.043 0.595 0.873
C -0.161 1.212 0.260
C -1.321 0.902 -0.451
C -2.463 1.672 -0.285
C -2.443 2.757 0.591
C -3.624 3.555 0.763
N -4.577 4.197 0.902
C -1.283 3.075 1.303
C -0.150 2.300 1.138
H 0.732 -1.971 1.487
H -0.036 -2.935 0.216
H 1.393 -3.543 1.050
H 2.760 -1.718 0.078
H 2.739 -2.488 -2.311
H 2.572 -3.859 -1.207
H 1.163 -3.224 -2.063
H -1.332 0.073 -1.141
H -3.366 1.440 -0.830
H -1.283 3.919 1.978
H 0.757 2.518 1.684